# Bond lengths and angles (computed, isolated molecules, atoms numbered as in the SMILES, hydrogens last)

## C[Si](C)(C)N[C@]12CCC[C@@]13NCS[C@@]3(NO)C2

bond	length (Å)
C1-Si2	1.872
Si2-C3	1.865
Si2-C4	1.870
Si2-N5	1.726
N5-C6	1.457
C6-C7	1.524
C7-C8	1.575
C8-C9	1.576
C9-C10	1.513
C10-N11	1.476
N11-C12	1.439
C12-S13	1.849
S13-C14	1.840
C14-N15	1.439
N15-O16	1.416
C14-C17	1.575
C10-C6	1.533
C17-C6	1.572
C14-C10	1.572

angle	value (degrees)
C1-Si2-C3	110.4
C1-Si2-C4	108.4
C1-Si2-N5	111.8
C3-Si2-C4	108.3
C3-Si2-N5	105.0
C4-Si2-N5	112.8
Si2-N5-C6	126.3
N5-C6-C7	106.9
N5-C6-C10	111.3
N5-C6-C17	108.7
C7-C6-C10	99.7
C7-C6-C17	137.7
C10-C6-C17	88.0
C6-C7-C8	99.7

## C[Si](C)(C)N[C@H]1CCC[C@H](Br)C1

bond	length (Å)
C1-Si2	1.870
Si2-C3	1.863
Si2-C4	1.866
Si2-N5	1.721
N5-C6	1.450
C6-C7	1.526
C7-C8	1.526
C8-C9	1.524
C9-C10	1.519
C10-Br11	1.972
C10-C12	1.519
C12-C6	1.529

angle	value (degrees)
C1-Si2-C3	110.4
C1-Si2-C4	107.6
C1-Si2-N5	111.9
C3-Si2-C4	111.1
C3-Si2-N5	106.6
C4-Si2-N5	109.3
Si2-N5-C6	123.9
N5-C6-C7	111.9
N5-C6-C12	111.9
C7-C6-C12	110.1
C6-C7-C8	111.8
C7-C8-C9	111.3
C8-C9-C10	112.4
C9-C10-Br11	109.9

## C[Si](C)(C)N[C@H]1CCC[C@@H](Br)C1

bond	length (Å)
C1-Si2	1.867
Si2-C3	1.871
Si2-C4	1.862
Si2-N5	1.721
N5-C6	1.450
C6-C7	1.526
C7-C8	1.524
C8-C9	1.528
C9-C10	1.515
C10-Br11	1.960
C10-C12	1.516
C12-C6	1.534

angle	value (degrees)
C1-Si2-C3	107.8
C1-Si2-C4	111.3
C1-Si2-N5	109.0
C3-Si2-C4	110.2
C3-Si2-N5	112.1
C4-Si2-N5	106.4
Si2-N5-C6	124.7
N5-C6-C7	111.7
N5-C6-C12	111.8
C7-C6-C12	110.2
C6-C7-C8	111.7
C7-C8-C9	111.4
C8-C9-C10	109.6
C9-C10-Br11	109.8

## C[Si](C)(C)NC[C@H](CNN)c1cccc2oc(Cl)nc12

bond	length (Å)
C1-Si2	1.864
Si2-C3	1.866
Si2-C4	1.871
Si2-N5	1.723
N5-C6	1.450
C6-C7	1.543
C7-C8	1.521
C8-N9	1.455
N9-N10	1.425
C7-C11	1.505
C11:C12	1.393
C12:C13	1.404
C13:C14	1.390
C14:C15	1.381
C15:O16	1.376
O16:C17	1.356
C17-Cl18	1.688
C17:N19	1.283
N19:C20	1.402
C20:C11	1.397
C20:C15	1.387

angle	value (degrees)
C1-Si2-C3	111.5
C1-Si2-C4	109.5
C1-Si2-N5	106.4
C3-Si2-C4	107.7
C3-Si2-N5	108.9
C4-Si2-N5	112.8
Si2-N5-C6	123.7
N5-C6-C7	112.8
C6-C7-C8	111.5
C6-C7-C11	110.3
C8-C7-C11	112.5
C7-C8-N9	110.7
C8-N9-N10	113.3
C7-C11-C12	125.1

## C[Si](C)(C)NCc1ccc2c(S(=O)(=O)[C@H]3CCNC3)cccc2n1

bond	length (Å)
C1-Si2	1.866
Si2-C3	1.871
Si2-C4	1.862
Si2-N5	1.732
N5-C6	1.443
C6-C7	1.516
C7:C8	1.418
C8:C9	1.366
C9:C10	1.420
C10:C11	1.425
C11-S12	1.772
S12=O13	1.436
S12=O14	1.436
S12-C15	1.780
C15-C16	1.544
C16-C17	1.534
C17-N18	1.463
N18-C19	1.461
C11:C20	1.374
C20:C21	1.409
C21:C22	1.369
C22:C23	1.416
C23:N24	1.364
N24:C7	1.311
C23:C10	1.418
C19-C15	1.552

angle	value (degrees)
C1-Si2-C3	108.3
C1-Si2-C4	111.4
C1-Si2-N5	108.1
C3-Si2-C4	110.0
C3-Si2-N5	112.9
C4-Si2-N5	106.2
Si2-N5-C6	120.8
N5-C6-C7	115.0
C6-C7-C8	119.5
C6-C7-N24	117.9
C8-C7-N24	122.6
C7-C8-C9	120.0
C8-C9-C10	119.0
C9-C10-C11	125.3

## C[Si](C)(C)NCc1ccsc1

bond	length (Å)
C1-Si2	1.871
Si2-C3	1.864
Si2-C4	1.865
Si2-N5	1.733
N5-C6	1.459
C6-C7	1.500
C7:C8	1.427
C8:C9	1.363
C9:S10	1.713
S10:C11	1.713
C11:C7	1.367

angle	value (degrees)
C1-Si2-C3	108.2
C1-Si2-C4	110.5
C1-Si2-N5	111.2
C3-Si2-C4	110.0
C3-Si2-N5	111.6
C4-Si2-N5	105.4
Si2-N5-C6	123.8
N5-C6-C7	111.1
C6-C7-C8	123.7
C6-C7-C11	124.6
C8-C7-C11	111.7
C7-C8-C9	112.7
C8-C9-S10	111.7
C9-S10-C11	91.7